# Calculated geometry (isolated molecules, Å, at the energy minimum)

## CS(=O)(=O)Cc1onnc1Oc1ccn[nH]1, C7H8N4O4S

24
C7H8N4O4S
C 0.96 -2.94 -1.73
O 2.24 -0.20 0.10
N 1.19 1.09 3.06
H 2.08 -3.12 0.22
O -2.79 0.83 -1.21
O -0.43 1.60 -1.37
H -0.91 -0.94 -0.16
H -2.72 2.31 1.18
C 0.12 0.24 1.32
C 1.46 0.21 1.12
S -1.58 1.24 -0.58
C -1.91 2.58 0.51
N 1.08 -0.83 -1.85
H -1.93 -0.33 1.16
N 0.60 -1.91 -2.50
H 0.82 0.10 -2.16
O -0.09 0.78 2.53
H -1.01 2.85 1.06
C 1.69 -1.16 -0.70
C 1.65 -2.52 -0.57
H -2.22 3.40 -0.14
H 0.72 -3.94 -2.04
N 2.06 0.75 2.22
C -1.08 -0.10 0.52

Rotational constants (GHz): 0.622, 0.505, 0.321

## CS(=O)(=O)Cn1cnnc1F, C4H6FN3O2S

17
C4H6FN3O2S
N 0.03 -1.00 0.57
C -1.08 -1.78 0.38
H -2.06 -1.51 0.76
N 0.57 -2.78 -0.62
F 2.22 -1.22 -0.14
O -0.23 2.83 0.85
H 1.40 1.65 -1.13
C 0.99 -1.69 -0.09
H 1.20 0.52 1.38
S -0.55 1.60 0.19
C 0.34 1.50 -1.33
C 0.16 0.29 1.19
O -1.91 1.24 -0.07
H 0.14 0.55 -1.81
H -0.40 0.34 2.13
N -0.79 -2.84 -0.31
H -0.04 2.32 -1.94

Rotational constants (GHz): 1.942, 0.710, 0.613

## CS(=O)(=O)c1[nH]cc(N)c1C=O, C6H8N2O3S

20
C6H8N2O3S
C 0.19 0.84 -0.20
H -2.17 -2.95 -1.18
H 1.29 -1.63 1.47
H 1.78 0.54 2.69
H -1.99 -2.22 0.44
O -0.48 2.73 -1.43
H -0.73 0.87 -2.18
C -1.84 -2.08 -0.63
H -2.35 -1.19 -0.99
C 1.27 0.48 1.75
C 0.37 -0.53 -0.02
C -0.39 1.52 -1.35
O 0.56 -3.03 -0.35
H 1.53 3.20 1.68
N 0.75 2.84 1.17
C 0.77 1.48 0.94
S -0.11 -1.91 -0.95
H 0.52 3.38 0.35
O 0.04 -1.62 -2.34
N 1.01 -0.72 1.15

Rotational constants (GHz): 1.468, 0.633, 0.491

## CS(=O)(=O)c1[nH]ccc1Cl, C5H6ClNO2S

16
C5H6ClNO2S
C -0.09 -1.36 -2.01
H -1.87 1.45 1.00
O -0.61 -0.57 2.47
H 2.23 -0.07 -0.22
H -0.40 2.44 0.71
H -1.01 2.20 2.38
H 2.07 -1.15 -2.51
C -0.90 1.75 1.39
S 0.09 0.31 1.60
O 1.44 0.72 1.89
Cl -2.42 -1.13 -0.50
H -0.54 -1.84 -2.86
C -0.76 -0.95 -0.83
N 1.38 -0.41 -0.65
C 0.18 -0.37 0.00
C 1.23 -1.01 -1.85

Rotational constants (GHz): 1.438, 0.942, 0.650